Calculated conformers (gas phase, atoms numbered as in the SMILES, hydrogens last, ±0.004 eV)

**CC(C)O/N=C/[C@@]1(C(N)=O)CC[C@@H](F)CO1**

| conformer | shape | energy above the lowest (eV) |
| --- | --- | --- |
| 1 | C1-C2-O4-N5 168°; C2-O4-N5-C6 178°; N5-C6-C7-C8 -110°; C6-C7-C8-N9 -108°; C7-C8-N9-H25 -177°; C6 on C7 axial; C8 on C7 equatorial; F14 on C13 equatorial | 0.000 |
| 2 | C1-C2-O4-N5 71°; C2-O4-N5-C6 -177°; N5-C6-C7-C8 114°; C6-C7-C8-N9 -116°; C7-C8-N9-H25 178°; C6 on C7 axial; C8 on C7 equatorial; F14 on C13 equatorial | 0.023 |
| 3 | C1-C2-O4-N5 -63°; C2-O4-N5-C6 -179°; N5-C6-C7-C8 -109°; C6-C7-C8-N9 -107°; C7-C8-N9-H25 -8°; C6 on C7 axial; C8 on C7 equatorial; F14 on C13 equatorial | 0.028 |
| 4 | C1-C2-O4-N5 168°; C2-O4-N5-C6 179°; N5-C6-C7-C8 -137°; C6-C7-C8-N9 -122°; C7-C8-N9-H25 6° | 0.125 |
| 5 | C1-C2-O4-N5 -63°; C2-O4-N5-C6 -177°; N5-C6-C7-C8 -132°; C6-C7-C8-N9 -118°; C7-C8-N9-H25 4° | 0.158 |

**CC(C)O/N=C/[C@@]1(C(N)=O)CC[C@H](F)CO1**

| conformer | shape | energy above the lowest (eV) |
| --- | --- | --- |
| 1 | C1-C2-O4-N5 71°; C2-O4-N5-C6 -171°; N5-C6-C7-C8 -110°; C6-C7-C8-N9 -120°; C7-C8-N9-H25 -177°; C6 on C7 axial; C8 on C7 equatorial; F14 on C13 axial | 0.000 |
| 2 | C1-C2-O4-N5 -167°; C2-O4-N5-C6 -178°; N5-C6-C7-C8 121°; C6-C7-C8-N9 -123°; C7-C8-N9-H25 0°; C6 on C7 axial; C8 on C7 equatorial; F14 on C13 axial | 0.016 |
| 3 | C1-C2-O4-N5 167°; C2-O4-N5-C6 175°; N5-C6-C7-C8 119°; C6-C7-C8-N9 -124°; C7-C8-N9-H25 180°; C6 on C7 axial; C8 on C7 equatorial; F14 on C13 axial | 0.017 |

**CC(C)O/N=C\[C@@]1(C(N)=O)CC[C@@H](F)CO1**

| conformer | shape | energy above the lowest (eV) |
| --- | --- | --- |
| 1 | C1-C2-O4-N5 -74°; C2-O4-N5-C6 -176°; N5-C6-C7-C8 58°; C6-C7-C8-N9 -132°; C7-C8-N9-H25 173°; C6 on C7 axial; C8 on C7 equatorial; F14 on C13 equatorial | 0.000 |
| 2 | C1-C2-O4-N5 70°; C2-O4-N5-C6 179°; N5-C6-C7-C8 78°; C6-C7-C8-N9 -82°; C7-C8-N9-H25 170°; C6 on C7 equatorial; C8 on C7 axial; F14 on C13 axial; hydrogen bond N9-H···O4 2.07 Å | 0.037 |
| 3 | C1-C2-O4-N5 63°; C2-O4-N5-C6 180°; N5-C6-C7-C8 82°; C6-C7-C8-N9 -99°; C7-C8-N9-H25 175°; C6 on C7 axial; C8 on C7 equatorial; F14 on C13 equatorial | 0.055 |
| 4 | C1-C2-O4-N5 165°; C2-O4-N5-C6 173°; N5-C6-C7-C8 174°; C6-C7-C8-N9 -88°; C7-C8-N9-H25 0°; C6 on C7 equatorial; C8 on C7 axial; F14 on C13 axial | 0.097 |
| 5 | C1-C2-O4-N5 -166°; C2-O4-N5-C6 -176°; N5-C6-C7-C8 49°; C6-C7-C8-N9 46°; C7-C8-N9-H25 -30°; C6 on C7 equatorial; C8 on C7 axial; F14 on C13 axial | 0.156 |

**CC(C)O/N=C\[C@@]1(C(N)=O)CC[C@H](F)CO1**

| conformer | shape | energy above the lowest (eV) |
| --- | --- | --- |
| 1 | C1-C2-O4-N5 71°; C2-O4-N5-C6 -179°; N5-C6-C7-C8 -53°; C6-C7-C8-N9 -62°; C7-C8-N9-H25 -10°; C6 on C7 equatorial; C8 on C7 axial; F14 on C13 equatorial | 0.000 |
| 2 | C1-C2-O4-N5 -72°; C2-O4-N5-C6 171°; N5-C6-C7-C8 -96°; C6-C7-C8-N9 -117°; C7-C8-N9-H25 -3°; C6 on C7 axial; C8 on C7 equatorial; F14 on C13 axial | 0.016 |
| 3 | C1-C2-O4-N5 63°; C2-O4-N5-C6 -178°; N5-C6-C7-C8 82°; C6-C7-C8-N9 -113°; C7-C8-N9-H25 177°; C6 on C7 axial; C8 on C7 equatorial; F14 on C13 axial | 0.050 |
| 4 | C1-C2-O4-N5 -72°; C2-O4-N5-C6 179°; N5-C6-C7-C8 -79°; C6-C7-C8-N9 70°; C7-C8-N9-H25 -18°; C6 on C7 equatorial; C8 on C7 axial; F14 on C13 equatorial; hydrogen bond N9-H···O4 1.97 Å | 0.051 |
| 5 | C1-C2-O4-N5 63°; C2-O4-N5-C6 179°; N5-C6-C7-C8 78°; C6-C7-C8-N9 -82°; C7-C8-N9-H25 15°; C6 on C7 equatorial; C8 on C7 axial; F14 on C13 equatorial; hydrogen bond N9-H···O4 2.08 Å | 0.105 |